Tautomeric equilibria, calculated (isolated molecules, 298.15 K, ±3 kJ/mol)

| tautomer A | tautomer B | ΔH (A to B) (kJ/mol) | ΔG (A to B) (kJ/mol) |
| --- | --- | --- | --- |
| C#CCOC(=O)C1=CC=CC(=O)C1 | C#CCOC(=O)c1cccc(O)c1 | -76.6 | -73.1 |
| C#CCOC(=O)c1cccc(OC(=C)O)c1 | C#CCOC(=O)c1cccc(OC(C)=O)c1 | -102.7 | -104.0 |
| C#Cc1cccc(C(=O)OC=C(O)OC)c1 | C#Cc1cccc(C(=O)OCC(=O)OC)c1 | -114.6 | -112.6 |
| C#Cc1cccc(C(=O)OC=C(C)O)c1 | C#Cc1cccc(C(=O)OCC(C)=O)c1 | -36.8 | -36.6 |
| C#Cc1cccc(C(=O)OCC(=C)O)c1 | C#Cc1cccc(C(=O)OCC(C)=O)c1 | -39.5 | -43.5 |